## Calculated vibrations of CSc1cccc(NCS(C)(=O)=O)c1, C9H13NO2S2 (isolated molecules, harmonic)

Vibrational wavenumbers, cm⁻¹: 26, 32, 43, 54, 140, 170, 179, 209, 211, 231, 255, 284, 313, 346, 384, 426, 437, 456, 477, 527, 530, 607, 676, 685, 698, 705, 749, 781, 785, 862, 877, 882, 956, 973, 977, 982, 988, 1005, 1011, 1108, 1117, 1155, 1167, 1190, 1232, 1287, 1300, 1321, 1350, 1356, 1362, 1372, 1450, 1455, 1460, 1464, 1477, 1495, 1511, 1552, 1630, 1648, 3048, 3058, 3077, 3139, 3150, 3154, 3165, 3175, 3179, 3179, 3196, 3224, 3564
Zero-point energy: 560.4 kJ/mol
Entropy at 298.15 K (vibrations below 60 cm^-1 counted as 60): 508.7 J/(mol K)
Rotational constants (GHz): 1.096, 0.279, 0.252